Conformers of O=S(=O)(N[C@@H]1CC[C@@H](Cc2ncsn2)S1)[C@@]12CCCC[C@@H]1CCO2, calculated (isolated molecules, atoms numbered as in the SMILES, hydrogens last, ±0.004 eV):

conformer,shape,energy above the lowest (eV)
1,O1-S2-N4-C5 -145°; S2-N4-C5-C6 -105°; C7-C8-C9-C10 -72°; C8-C9-C10-N11 162°; O1-S2-C16-C17 -60°; S2 on C16 equatorial; O24 on C16 axial; C22 on C21 equatorial,0.000
2,O1-S2-N4-C5 26°; S2-N4-C5-C6 -102°; C7-C8-C9-C10 175°; C8-C9-C10-N11 48°; O1-S2-C16-C17 -57°; S2 on C16 equatorial; O24 on C16 axial; C22 on C21 equatorial,0.006
3,O1-S2-N4-C5 35°; S2-N4-C5-C6 -97°; C7-C8-C9-C10 -67°; C8-C9-C10-N11 -66°; O1-S2-C16-C17 51°; S2 on C16 axial; O24 on C16 equatorial; C22 on C21 axial,0.044
4,O1-S2-N4-C5 -157°; S2-N4-C5-C6 -132°; C7-C8-C9-C10 -63°; C8-C9-C10-N11 -64°; O1-S2-C16-C17 -54°,0.080
5,O1-S2-N4-C5 31°; S2-N4-C5-C6 -122°; C7-C8-C9-C10 -62°; C8-C9-C10-N11 95°; O1-S2-C16-C17 -54°,0.101